# Calculated reaction enthalpies from bond strengths (gas phase, 298.15 K, bond dissociation enthalpies in kJ/mol, from a machine-learned potential, ±2 kJ/mol)

COC(O)CS + OO -> COC(O)C(O)S + O
Broken: C-H in COC(O)CS 403.2, O-O in OO 209.5
Formed: C-O in COC(O)C(O)S 385.3, H-O in O 496.4
ΔH = 612.7 - 881.7 = -269.0 kJ/mol

ClCc1ccncc1 + N -> NCCl + c1ccncc1
Broken: C-C in ClCc1ccncc1 416.6, N-H in N 448.6
Formed: C-N in NCCl 372.5, C-H in c1ccncc1 468.2
ΔH = 865.2 - 840.7 = 24.5 kJ/mol

Cc1occc1O + Cl -> Cc1occ(Cl)c1O + [H][H]
Broken: C-H in Cc1occc1O 501.6, Cl-H in Cl 431.1
Formed: C-Cl in Cc1occ(Cl)c1O 427.8, H-H in [H][H] 435.4
ΔH = 932.7 - 863.2 = 69.5 kJ/mol

O=C1CC(Cl)CN1F + S -> O=C1CC(S)CN1F + Cl
Broken: C-Cl in O=C1CC(Cl)CN1F 342.6, S-H in S 380.5
Formed: C-S in O=C1CC(S)CN1F 304.1, Cl-H in Cl 431.1
ΔH = 723.1 - 735.2 = -12.1 kJ/mol